# Windmill cut from germanium, Ge16H22, heated, 1.5 ps at each temperature, calculated

| temperature (K) | bonds left from before heating | pieces | outcome |
| --- | --- | --- | --- |
| 300 | 100% | 1 | holds its shape |
| 700 | 100% | 1 | holds its shape |
| 1100 | 100% | 1 | bends but holds |
| 1600 | 100% | 1 | holds its shape |
| 2200 | 100% | 1 | holds its shape |